Calculated conformers of CC(C)(CN)[C@H]1CCC[C@@H]2CCCCC[C@@H]2C1 (gas phase, atoms numbered as in the SMILES, hydrogens last, from a machine-learned potential, ±0.1 kcal/mol)

{"conformer": "1", "shape": "C1-C2-C4-N5 178°; C2-C4-N5-H26 -172°; C1-C2-C6-C7 -61°", "energy_above_the_lowest_kcal_per_mol": 0.00}
{"conformer": "2", "shape": "C1-C2-C4-N5 63°; C2-C4-N5-H26 59°; C1-C2-C6-C7 -56°", "energy_above_the_lowest_kcal_per_mol": 0.08}
{"conformer": "3", "shape": "C1-C2-C4-N5 -62°; C2-C4-N5-H26 -76°; C1-C2-C6-C7 168°", "energy_above_the_lowest_kcal_per_mol": 0.82}
{"conformer": "4", "shape": "C1-C2-C4-N5 -59°; C2-C4-N5-H26 59°; C1-C2-C6-C7 177°", "energy_above_the_lowest_kcal_per_mol": 0.90}
{"conformer": "5", "shape": "C1-C2-C4-N5 -64°; C2-C4-N5-H26 71°; C1-C2-C6-C7 164°", "energy_above_the_lowest_kcal_per_mol": 0.98}